# Conformers (computed, isolated molecules, atoms numbered as in the SMILES, hydrogens last, ±0.1 kcal/mol)

## CC(C)(C)[C@H]1C[C@H]2NCC[C@@](CO)(C(N)=O)[C@@H]2C1

| conformer | shape | relative energy (kcal/mol) |
| --- | --- | --- |
| 1 | C1-C2-C5-C6 173°; C10-C11-C12-O13 168°; C11-C12-O13-H39 -66°; C10-C11-C14-N15 77°; C11-C14-N15-H40 -2°; C6 on C7 equatorial; C12 on C11 axial; C14 on C11 equatorial; C18 on C17 equatorial; hydrogen bond O13-H···O16 2.03 Å | 0.00 |
| 2 | C1-C2-C5-C6 -66°; C10-C11-C12-O13 50°; C11-C12-O13-H39 -73°; C10-C11-C14-N15 -86°; C11-C14-N15-H40 0°; C6 on C7 equatorial; C12 on C11 axial; C14 on C11 equatorial; C18 on C17 equatorial; hydrogen bond N15-H···O13 2.00 Å | 0.44 |
| 3 | C1-C2-C5-C6 173°; C10-C11-C12-O13 46°; C11-C12-O13-H39 179°; C10-C11-C14-N15 -82°; C11-C14-N15-H40 176°; C6 on C7 equatorial; C12 on C11 axial; C14 on C11 equatorial; C18 on C17 equatorial; hydrogen bond N15-H···O13 2.02 Å | 0.46 |
| 4 | C1-C2-C5-C6 173°; C10-C11-C12-O13 51°; C11-C12-O13-H39 64°; C10-C11-C14-N15 75°; C11-C14-N15-H40 -174°; C6 on C7 equatorial; C12 on C11 axial; C14 on C11 equatorial; C18 on C17 equatorial; hydrogen bond O13-H···O16 2.00 Å | 0.56 |
| 5 | C1-C2-C5-C6 55°; C10-C11-C12-O13 51°; C11-C12-O13-H39 74°; C10-C11-C14-N15 -53°; C11-C14-N15-H40 25°; C6 on C7 equatorial; C12 on C11 axial; C14 on C11 equatorial; C18 on C17 equatorial | 2.86 |

## CC(C)(C)[C@H]1C[C@H]2NCC[C@H](S(=O)(=O)c3cc[nH]n3)CC[C@H]2CN1

| conformer | shape | relative energy (kcal/mol) |
| --- | --- | --- |
| 1 | C1-C2-C5-C6 51°; C10-C11-S12-O13 -75°; C11-S12-C15-C16 124° | 0.00 |
| 2 | C1-C2-C5-C6 50°; C10-C11-S12-O13 47°; C11-S12-C15-C16 -109° | 0.33 |
| 3 | C1-C2-C5-C6 169°; C10-C11-S12-O13 177°; C11-S12-C15-C16 101° | 0.78 |
| 4 | C1-C2-C5-C6 170°; C10-C11-S12-O13 -75°; C11-S12-C15-C16 -98° | 0.81 |

## CC(C)(C)[C@H]1C[C@@H]2NCC[C@H](S(=O)(=O)c3cc[nH]n3)CC[C@H]2CN1

| conformer | shape | relative energy (kcal/mol) |
| --- | --- | --- |
| 1 | C1-C2-C5-C6 67°; C10-C11-S12-O13 59°; C11-S12-C15-C16 132° | 0.00 |
| 2 | C1-C2-C5-C6 -57°; C10-C11-S12-O13 177°; C11-S12-C15-C16 -127° | 0.01 |
| 3 | C1-C2-C5-C6 -177°; C10-C11-S12-O13 -70°; C11-S12-C15-C16 120° | 0.55 |
| 4 | C1-C2-C5-C6 -56°; C10-C11-S12-O13 174°; C11-S12-C15-C16 -110° | 0.85 |
| 5 | C1-C2-C5-C6 173°; C10-C11-S12-O13 163°; C11-S12-C15-C16 -94° | 1.18 |

## CC(C)(C)[C@H]1C[C@H]2[C@H](C1)OC[C@@H]2OC(F)(F)F

| conformer | shape | relative energy (kcal/mol) |
| --- | --- | --- |
| 1 | C1-C2-C5-C6 -56°; C11-C12-O13-C14 160°; C12-O13-C14-F15 177° | 0.00 |
| 2 | C1-C2-C5-C6 -177°; C11-C12-O13-C14 174°; C12-O13-C14-F15 -54° | 0.04 |
| 3 | C1-C2-C5-C6 -177°; C11-C12-O13-C14 87°; C12-O13-C14-F15 -175° | 0.18 |
| 4 | C1-C2-C5-C6 -57°; C11-C12-O13-C14 -90°; C12-O13-C14-F15 -68° | 2.66 |
| 5 | C1-C2-C5-C6 65°; C11-C12-O13-C14 -36°; C12-O13-C14-F15 -162° | 4.51 |

## CC(C)(C)[C@H]1C[C@H]2[C@@H](C1)OC[C@@H]2OC(F)(F)F

| conformer | shape | relative energy (kcal/mol) |
| --- | --- | --- |
| 1 | C1-C2-C5-C6 177°; C11-C12-O13-C14 159°; C12-O13-C14-F15 59° | 0.00 |
| 2 | C1-C2-C5-C6 177°; C11-C12-O13-C14 85°; C12-O13-C14-F15 -177° | 0.00 |
| 3 | C1-C2-C5-C6 175°; C11-C12-O13-C14 148°; C12-O13-C14-F15 176° | 0.76 |
| 4 | C1-C2-C5-C6 57°; C11-C12-O13-C14 98°; C12-O13-C14-F15 -178° | 0.79 |

## CC(C)(C)[C@H]1C[C@@H]2[C@H](C1)OC[C@@H]2OC(F)(F)F

| conformer | shape | relative energy (kcal/mol) |
| --- | --- | --- |
| 1 | C1-C2-C5-C6 -61°; C11-C12-O13-C14 159°; C12-O13-C14-F15 -64° | 0.00 |
| 2 | C1-C2-C5-C6 179°; C11-C12-O13-C14 89°; C12-O13-C14-F15 -57° | 0.44 |
| 3 | C1-C2-C5-C6 62°; C11-C12-O13-C14 153°; C12-O13-C14-F15 175° | 0.71 |
| 4 | C1-C2-C5-C6 179°; C11-C12-O13-C14 141°; C12-O13-C14-F15 54° | 0.98 |
| 5 | C1-C2-C5-C6 -66°; C11-C12-O13-C14 119°; C12-O13-C14-F15 -180° | 1.04 |